## Reaction enthalpies from bond strengths, calculated (isolated molecules, 298.15 K, bond dissociation enthalpies in kcal/mol, ±0.5 kcal/mol)

CC(=O)Cc1nnno1 + hydrogen, [H][H] -> Cc1nnno1 + acetaldehyde, CC=O: ΔH -7.0 kcal/mol
  broken: C-C in CC(=O)Cc1nnno1 73.3, H-H in hydrogen, [H][H] 104.1
  formed: C-H in Cc1nnno1 95.3, C-H in acetaldehyde, CC=O 89.1